Calculated positions (Å), a relaxed molecule. Atoms in the order of the SMILES, hydrogens last

C[C@@H](N)c1ccncc1:

Bonds of each atom but hydrogen, with their lengths:
C1: C2 1.524, H10 1.090, H11 1.090, H12 1.089
C2: C1 1.524, N3 1.460, C4 1.510, H13 1.097
N3: C2 1.460, H14 1.012, H15 1.011
C4: C2 1.510, C5 1.391, C9 1.391
C5: C4 1.391, C6 1.390, H16 1.083
C6: C5 1.390, N7 1.335, H17 1.083
N7: C6 1.335, C8 1.336
C8: N7 1.336, C9 1.390, H18 1.083
C9: C4 1.391, C8 1.390, H19 1.080

Angles: C1–C2–N3 109°, C1–C2–C4 110°, N3–C2–C4 110°, C2–C4–C5 121°, C2–C4–C9 122°, C5–C4–C9 117°, C4–C5–C6 119°, C5–C6–N7 124°, C6–N7–C8 116°, N7–C8–C9 124°, C4–C9–C8 119°

atom x y z
C1 -0.086 0.672 -2.077
C2 0.081 1.134 -0.634
N3 -1.063 1.969 -0.278
C4 0.161 -0.061 0.286
C5 1.390 -0.620 0.619
C6 1.426 -1.753 1.424
N7 0.337 -2.352 1.911
C8 -0.838 -1.806 1.587
C9 -0.980 -0.676 0.790
H10 -0.112 1.528 -2.751
H11 -1.020 0.120 -2.179
H12 0.738 0.025 -2.374
H13 1.035 1.669 -0.556
H14 -0.940 2.368 0.644
H15 -1.143 2.738 -0.929
H16 2.313 -0.180 0.263
H17 2.375 -2.198 1.695
H18 -1.715 -2.299 1.989
H19 -1.958 -0.275 0.569